A relaxed molecule: calculated positions (nm); atoms in the order of the SMILES, hydrogens last

## O=C[C@@H]([SiH3])CB(O)O

Bonds of each atom but hydrogen, with their lengths:
O1: C2 0.1207
C2: O1 0.1207, C3 0.1501, H9 0.1109
C3: C2 0.1501, Si4 0.1888, C5 0.1537, H10 0.1092
Si4: C3 0.1888, H11 0.1478, H12 0.1471, H13 0.1478
C5: C3 0.1537, B6 0.1578, H14 0.1096, H15 0.1094
B6: C5 0.1578, O7 0.1368, O8 0.1358
O7: B6 0.1368, H16 0.0957
O8: B6 0.1358, H17 0.0961

Double bond: O1=C2

C3 [C@@H]: H10, Si4, C5 clockwise seen from C2

O1: at (-0.0720, -0.0125, 0.2735)
C2: at (-0.0318, -0.0454, 0.1646)
C3: at (0.0168, 0.0500, 0.0594)
Si4: at (0.1909, 0.1056, 0.1068)
C5: at (0.0153, -0.0120, -0.0812)
B6: at (-0.1276, -0.0549, -0.1327)
O7: at (-0.1502, -0.1064, -0.2574)
O8: at (-0.2337, -0.0408, -0.0492)
H9: at (-0.0250, -0.1527, 0.1375)
H10: at (-0.0473, 0.1382, 0.0645)
H11: at (0.2783, -0.0134, 0.1137)
H12: at (0.1916, 0.1754, 0.2363)
H13: at (0.2411, 0.1949, 0.0003)
H14: at (0.0812, -0.0995, -0.0837)
H15: at (0.0593, 0.0580, -0.1529)
H16: at (-0.0712, -0.1138, -0.3109)
H17: at (-0.3160, -0.0705, -0.0889)